Gate cut from lithium fluoride, Li15F15, heated, 1.5 ps at each temperature, computed

temperature (K): 300, 700, 1100, 1600, 2200
bonds left from before heating: 100%, 83%, 73%, 44%, 29%
pieces: 1, 1, 1, 1, 1
outcome: bends but holds, rearranges, rearranges, loses its order and draws into a ball, loses its order